Computed tautomers (isolated molecules, 298.15 K, machine-learned potential, ±1.5 kJ/mol)

| tautomer A | tautomer B | ΔH (A to B) (kJ/mol) | ΔG (A to B) (kJ/mol) | B at equilibrium (%) |
| --- | --- | --- | --- | --- |
| C=C(O)OC(=O)CBr | CC(=O)OC(=O)CBr | -80 | -83 | >99 |
| C=C(O)OC(O)=CBr | CC(=O)OC(=O)CBr | -177 | -180 | >99 |
| CC(=O)OC(O)=CBr | CC(=O)OC(=O)CBr | -73 | -74 | >99 |